Conformers (calculated, isolated molecules, atoms numbered as in the SMILES, hydrogens last, machine-learned potential, ±0.4 kJ/mol)

FC(F)(F)Oc1ccc(CCC[C@H]2NO[C@H]3CCS[C@@H]23)cn1

conformer: shape | ΔE (kJ/mol)
1: F1-C2-O5-C6 61°; C2-O5-C6-C7 -179°; C8-C9-C10-C11 -64°; C9-C10-C11-C12 -62°; C10-C11-C12-C13 -67° | 0.00
2: F1-C2-O5-C6 -180°; C2-O5-C6-C7 180°; C8-C9-C10-C11 -101°; C9-C10-C11-C12 65°; C10-C11-C12-C13 -177° | 1.90
3: F1-C2-O5-C6 177°; C2-O5-C6-C7 -176°; C8-C9-C10-C11 65°; C9-C10-C11-C12 84°; C10-C11-C12-C13 -63° | 2.02
4: F1-C2-O5-C6 63°; C2-O5-C6-C7 177°; C8-C9-C10-C11 -89°; C9-C10-C11-C12 -176°; C10-C11-C12-C13 -61° | 3.91
5: F1-C2-O5-C6 63°; C2-O5-C6-C7 -4°; C8-C9-C10-C11 -67°; C9-C10-C11-C12 -63°; C10-C11-C12-C13 177° | 5.34

FC(F)(F)Oc1ccc(CCC[C@H]2NO[C@@H]3CCS[C@H]23)cn1

1: F1-C2-O5-C6 -63°; C2-O5-C6-C7 -178°; C8-C9-C10-C11 -92°; C9-C10-C11-C12 61°; C10-C11-C12-C13 64° | 0.00
2: F1-C2-O5-C6 63°; C2-O5-C6-C7 178°; C8-C9-C10-C11 62°; C9-C10-C11-C12 55°; C10-C11-C12-C13 57° | 1.15
3: F1-C2-O5-C6 64°; C2-O5-C6-C7 177°; C8-C9-C10-C11 -107°; C9-C10-C11-C12 60°; C10-C11-C12-C13 179° | 2.90
4: F1-C2-O5-C6 -177°; C2-O5-C6-C7 174°; C8-C9-C10-C11 -102°; C9-C10-C11-C12 60°; C10-C11-C12-C13 -87° | 3.83
5: F1-C2-O5-C6 -180°; C2-O5-C6-C7 180°; C8-C9-C10-C11 -110°; C9-C10-C11-C12 61°; C10-C11-C12-C13 180° | 8.81

FC(F)(F)Oc1ccc(CCC[C@H]2NO[C@@H]3CCS[C@@H]23)cn1

1: F1-C2-O5-C6 -62°; C2-O5-C6-C7 -179°; C8-C9-C10-C11 -64°; C9-C10-C11-C12 -62°; C10-C11-C12-C13 176° | 0.00
2: F1-C2-O5-C6 -180°; C2-O5-C6-C7 -179°; C8-C9-C10-C11 62°; C9-C10-C11-C12 61°; C10-C11-C12-C13 -174° | 0.77
3: F1-C2-O5-C6 60°; C2-O5-C6-C7 -177°; C8-C9-C10-C11 96°; C9-C10-C11-C12 -62°; C10-C11-C12-C13 -179° | 2.33
4: F1-C2-O5-C6 -60°; C2-O5-C6-C7 -1°; C8-C9-C10-C11 -70°; C9-C10-C11-C12 -64°; C10-C11-C12-C13 173° | 3.17
5: F1-C2-O5-C6 62°; C2-O5-C6-C7 179°; C8-C9-C10-C11 -93°; C9-C10-C11-C12 63°; C10-C11-C12-C13 176° | 3.72

FC(F)(F)Oc1ccc2c(c1)NCCC2

1: F1-C2-O5-C6 180°; C2-O5-C6-C7 0° | 0.00
2: F1-C2-O5-C6 179°; C2-O5-C6-C7 -179° | 0.13
3: F1-C2-O5-C6 -62°; C2-O5-C6-C7 -179° | 3.95